# Calculated bond lengths and angles (isolated molecules, atoms numbered as in the SMILES, hydrogens last)

## COC(=O)/C(C)=C/SC

bond	length (Å)
C1-O2	1.430
O2-C3	1.346
C3=O4	1.209
C3-C5	1.481
C5-C6	1.497
C5=C7	1.343
C7-S8	1.735
S8-C9	1.802
C1-H10	1.084
C1-H11	1.087
C1-H12	1.087
C6-H13	1.088
C6-H14	1.089
C6-H15	1.089
C7-H16	1.083
C9-H17	1.086
C9-H18	1.087
C9-H19	1.086

angle	value (degrees)
C1-O2-C3	114.2
O2-C3-O4	122.8
O2-C3-C5	111.3
O4-C3-C5	125.9
C3-C5-C6	119.9
C3-C5-C7	115.6
C6-C5-C7	124.5
C5-C7-S8	124.8
C7-S8-C9	99.4

## COC(=O)/C(C)=C\SC

bond	length (Å)
C1-O2	1.430
O2-C3	1.343
C3=O4	1.209
C3-C5	1.474
C5-C6	1.500
C5=C7	1.347
C7-S8	1.739
S8-C9	1.804
C1-H10	1.084
C1-H11	1.087
C1-H12	1.087
C6-H13	1.088
C6-H14	1.089
C6-H15	1.089
C7-H16	1.084
C9-H17	1.087
C9-H18	1.087
C9-H19	1.087

angle	value (degrees)
C1-O2-C3	114.6
O2-C3-O4	123.1
O2-C3-C5	113.1
O4-C3-C5	123.8
C3-C5-C6	114.7
C3-C5-C7	124.1
C6-C5-C7	121.2
C5-C7-S8	129.8
C7-S8-C9	98.1